## Bond lengths and angles (computed, gas phase, atoms numbered as in the SMILES, hydrogens last)

### O=C(O)/C=C/C=C\C=C\[N+](=O)[O-]

bond	length (Å)
O1=C2	1.205
C2-O3	1.349
C2-C4	1.475
C4=C5	1.342
C5-C6	1.445
C6=C7	1.352
C7-C8	1.444
C8=C9	1.336
C9-N10	1.450
N10=O11	1.226
N10-O12	1.222
O3-H13	0.965
C4-H14	1.081
C5-H15	1.083
C6-H16	1.083
C7-H17	1.083
C8-H18	1.081
C9-H19	1.077

angle	value (degrees)
O1-C2-O3	123.0
O1-C2-C4	125.7
O3-C2-C4	111.3
C2-C4-C5	120.0
C4-C5-C6	122.5
C5-C6-C7	125.7
C6-C7-C8	125.1
C7-C8-C9	121.6
C8-C9-N10	120.7
C9-N10-O11	115.7
C9-N10-O12	119.1
O11-N10-O12	125.2

### O=C(O)/C=C/C=C/C=C\c1ccc([N+](=O)[O-])cc1

bond	length (Å)
O1=C2	1.206
C2-O3	1.350
C2-C4	1.472
C4=C5	1.343
C5-C6	1.441
C6=C7	1.350
C7-C8	1.445
C8=C9	1.349
C9-C10	1.468
C10:C11	1.400
C11:C12	1.387
C12:C13	1.386
C13-N14	1.467
N14=O15	1.222
N14-O16	1.222
C13:C17	1.386
C17:C18	1.385
C18:C10	1.400
O3-H19	0.965
C4-H20	1.081
C5-H21	1.084
C6-H22	1.085
C7-H23	1.083
C8-H24	1.084
C9-H25	1.083
C11-H26	1.080
C12-H27	1.078
C17-H28	1.078
C18-H29	1.081

angle	value (degrees)
O1-C2-O3	122.6
O1-C2-C4	126.0
O3-C2-C4	111.4
C2-C4-C5	120.1
C4-C5-C6	123.8
C5-C6-C7	122.7
C6-C7-C8	122.7
C7-C8-C9	126.8
C8-C9-C10	127.1
C9-C10-C11	122.5
C9-C10-C18	118.8
C11-C10-C18	118.7
C10-C11-C12	120.9
C11-C12-C13	118.6

### O=C(O)/C=C/C=C\C=C\c1ccc([N+](=O)[O-])cc1

bond	length (Å)
O1=C2	1.206
C2-O3	1.350
C2-C4	1.472
C4=C5	1.343
C5-C6	1.443
C6=C7	1.353
C7-C8	1.443
C8=C9	1.348
C9-C10	1.460
C10:C11	1.402
C11:C12	1.384
C12:C13	1.389
C13-N14	1.466
N14=O15	1.223
N14-O16	1.222
C13:C17	1.385
C17:C18	1.387
C18:C10	1.400
O3-H19	0.965
C4-H20	1.081
C5-H21	1.083
C6-H22	1.083
C7-H23	1.084
C8-H24	1.082
C9-H25	1.085
C11-H26	1.080
C12-H27	1.078
C17-H28	1.078
C18-H29	1.081

angle	value (degrees)
O1-C2-O3	122.6
O1-C2-C4	125.9
O3-C2-C4	111.5
C2-C4-C5	119.9
C4-C5-C6	123.3
C5-C6-C7	125.3
C6-C7-C8	126.2
C7-C8-C9	121.8
C8-C9-C10	126.5
C9-C10-C11	123.0
C9-C10-C18	118.5
C11-C10-C18	118.5
C10-C11-C12	120.9
C11-C12-C13	118.8

### O=C(O)/C=C/C=C/C=C\c1ccccc1

bond	length (Å)
O1=C2	1.206
C2-O3	1.352
C2-C4	1.470
C4=C5	1.344
C5-C6	1.440
C6=C7	1.351
C7-C8	1.445
C8=C9	1.349
C9-C10	1.469
C10:C11	1.399
C11:C12	1.388
C12:C13	1.391
C13:C14	1.390
C14:C15	1.390
C15:C10	1.399
O3-H16	0.965
C4-H17	1.081
C5-H18	1.085
C6-H19	1.085
C7-H20	1.083
C8-H21	1.084
C9-H22	1.084
C11-H23	1.082
C12-H24	1.081
C13-H25	1.081
C14-H26	1.081
C15-H27	1.081

angle	value (degrees)
O1-C2-O3	122.4
O1-C2-C4	126.2
O3-C2-C4	111.5
C2-C4-C5	120.2
C4-C5-C6	124.0
C5-C6-C7	122.6
C6-C7-C8	122.9
C7-C8-C9	126.5
C8-C9-C10	127.4
C9-C10-C11	118.9
C9-C10-C15	122.6
C11-C10-C15	118.4
C10-C11-C12	120.9
C11-C12-C13	120.1